# Enthalpies of isomers, calculated (gas phase, 298.15 K)

## C10H19NO2 (±0.6 kcal/mol)

isomer: ΔH relative to the lowest isomer listed (kcal/mol)
CC(C)(C)[C@@H]1CCN(CO)C(=O)C1: 0.0
CC(=O)CCC(=O)N(C)CC(C)C: 4.1
C1CC[C@@H](CO[C@@H]2CCOC2)NC1: 35.6
C=C[C@@H](CO)[C@H]1CC[C@H](CO)NC1: 37.3
C[C@@H](CC1CC1)OC(=O)CN(C)C: 39.0
COCC/C(=N\CC1CCC1)OC: 59.9

## C17H32N2O5 (±0.3 kcal/mol)

CC(=O)[C@@H]1CO[C@@H]2[C@@H](C[C@@H](O)NN)COC[C@H](C(C)(C)CO)[C@@H]2C1: 0.0
CC(=O)[C@@H]1CO[C@@H]2[C@H](C[C@H](O)NN)COC[C@@H](C(C)(C)CO)[C@@H]2C1: 0.1
CC(=O)[C@@H]1CO[C@@H]2[C@H](C[C@H](O)NN)COC[C@@H](C(C)(C)CO)[C@H]2C1: 4.5
CC(=O)[C@@H]1CO[C@@H]2[C@H](C[C@@H](O)NN)COC[C@H](C(C)(C)CO)[C@H]2C1: 6.5

## C18H30FNO3 (±0.3 kcal/mol)

C=CCC(C)(C)[C@@H]1CCC[C@H](O[C@@H]2CC[C@@H](C(=O)O)C[C@@H]2F)N1: 0.0
C=CCC(C)(C)[C@@H]1CCC[C@@H](O[C@@H]2CC[C@H](C(=O)O)C[C@@H]2F)N1: 0.8
C=CCC(C)(C)[C@@H]1CCC[C@@H](O[C@@H]2CC[C@@H](C(=O)O)C[C@H]2F)N1: 0.8

## C13H23NO2 (±0.3 kcal/mol)

OCC[C@@H]1C[C@H]2CCO[C@@H]3CCCCN[C@]123: 0.0
OCC[C@@H]1C[C@@H]2CCO[C@@H]3CCCCN[C@@]123: 5.8
OCC[C@@H]1C[C@@H]2CCO[C@@H]3CCCCN[C@]123: 13.2
OCC[C@@H]1C[C@H]2CCO[C@@H]3CCCCN[C@@]123: 23.2

## C9H14O2 (±0.5 kcal/mol)

CC[C@@H]1C[C@H]1/C=C/CC(=O)O: 0.0
CC[C@@H]1C[C@H]1/C=C\OC(C)=O: 7.1
CC(=O)C/C=C\[C@@H]1C[C@H]1CO: 17.1

## C6H6O (±0.17 kcal/mol)

C#C/C=C/C(C)=O: 0.0
C#C/C=C\C(C)=O: 1.4

## C11H16N2OS3 (±0.3 kcal/mol)

C1CC[C@@H](S[C@@H]2Cc3snnc3CO2)CSC1: 0.0
C1CC[C@@H](S[C@H]2Cc3snnc3CO2)CSC1: 0.7

## C13H20N2OS (±0.3 kcal/mol)

C/C(=C/[C@]1(C(N)=O)[C@@H]2CCCN[C@@H]21)[C@H]1CCS1: 0.0
C/C(=C/[C@]1(C(N)=O)[C@@H]2CCCN[C@@H]21)[C@@H]1CCS1: 0.2
C/C(=C/[C@@]1(C(N)=O)[C@@H]2CCCN[C@@H]21)[C@@H]1CCS1: 5.2
C/C(=C/[C@@]1(C(N)=O)[C@@H]2CCCN[C@H]21)[C@@H]1CCS1: 33.1